Computed acidities (gas phase, 298.15 K, machine-learned potential, ±2 kJ/mol):

CC(C)(C)CC(N)(N)O:

ion formed: atom; deprotonation enthalpy (kJ/mol)
CC(C)(C)CC(N)(N)[O-]: O; 1520
CC(C)(C)CC([NH-])(N)O: N; 1583

COC(=O)CSCC=O:

COC(=O)CS[CH-]C=O: C; 1460
COC(=O)[CH-]SCC=O: C; 1473

C=CCC(CN)C(=C)C:

C=CCC(C[NH-])C(=C)C: N; 1635